# Computed conformers of C[S@@](=O)/C=C\OCc1ccncc1 (gas phase, atoms numbered as in the SMILES, hydrogens last, from a machine-learned potential, ±0.4 kJ/mol)

conformer,shape,ΔE (kJ/mol)
1,C1-S2-C4-C5 173°; C4-C5-O6-C7 157°; C5-O6-C7-C8 -75°; O6-C7-C8-C9 -16°,0.00
2,C1-S2-C4-C5 -69°; C4-C5-O6-C7 -157°; C5-O6-C7-C8 72°; O6-C7-C8-C9 -158°,1.12
3,C1-S2-C4-C5 85°; C4-C5-O6-C7 156°; C5-O6-C7-C8 -70°; O6-C7-C8-C9 155°,1.49
4,C1-S2-C4-C5 88°; C4-C5-O6-C7 168°; C5-O6-C7-C8 69°; O6-C7-C8-C9 42°,5.14
5,C1-S2-C4-C5 83°; C4-C5-O6-C7 164°; C5-O6-C7-C8 178°; O6-C7-C8-C9 -167°,5.63